# Computed bond dissociation enthalpies (gas phase, 298.15 K, ±0.03 eV)

## CC(=O)Nc1cccc(C(=O)NCF)c1

bond,radicals formed,bond dissociation enthalpy (eV)
C-C,[CH3] + O=[C]Nc1cccc(C(=O)NCF)c1,3.844
C-N,C[C]=O + [NH]c1cccc(C(=O)NCF)c1,3.649
C-N,CC([NH])=O + O=C(NCF)c1c[c]ccc1,4.806
C-C,CC(=O)Nc1c[c]ccc1 + O=[C]NCF,4.440
C-N,CC(=O)Nc1cccc([C]=O)c1 + [NH]CF,4.147
C-N,CC(=O)Nc1cccc(C([NH])=O)c1 + [CH2]F,4.322
C-F,[CH2]NC(=O)c1cccc(NC(C)=O)c1 + [F],4.697
C-H,[CH2]C(=O)Nc1cccc(C(=O)NCF)c1 + [H],4.248
N-H,CC(=O)[N]c1cccc(C(=O)NCF)c1 + [H],4.212
C-H,CC(=O)Nc1[c]ccc(C(=O)NCF)c1 + [H],4.911
C-H,CC(=O)Nc1c[c]cc(C(=O)NCF)c1 + [H],4.903
C-H,CC(=O)Nc1cc[c]c(C(=O)NCF)c1 + [H],4.839
N-H,CC(=O)Nc1cccc(C(=O)[N]CF)c1 + [H],4.701
C-H,CC(=O)Nc1cccc(C(=O)N[CH]F)c1 + [H],4.270
C-H,CC(=O)Nc1[c]c(C(=O)NCF)ccc1 + [H],4.761

## CC(=O)Nc1cccc(C(=O)NCO)c1

bond,radicals formed,bond dissociation enthalpy (eV)
C-C,[CH3] + O=[C]Nc1cccc(C(=O)NCO)c1,3.838
C-N,C[C]=O + [NH]c1cccc(C(=O)NCO)c1,3.643
C-N,CC([NH])=O + O=C(NCO)c1c[c]ccc1,4.800
C-C,CC(=O)Nc1c[c]ccc1 + O=[C]NCO,4.490
C-N,CC(=O)Nc1cccc([C]=O)c1 + [NH]CO,4.262
C-N,CC(=O)Nc1cccc(C([NH])=O)c1 + [CH2]O,4.220
C-O,[CH2]NC(=O)c1cccc(NC(C)=O)c1 + [OH],4.011
C-H,[CH2]C(=O)Nc1cccc(C(=O)NCO)c1 + [H],4.247
N-H,CC(=O)[N]c1cccc(C(=O)NCO)c1 + [H],4.211
C-H,CC(=O)Nc1[c]ccc(C(=O)NCO)c1 + [H],4.908
C-H,CC(=O)Nc1c[c]cc(C(=O)NCO)c1 + [H],4.901
C-H,CC(=O)Nc1cc[c]c(C(=O)NCO)c1 + [H],4.864
N-H,CC(=O)Nc1cccc(C(=O)[N]CO)c1 + [H],4.709
C-H,CC(=O)Nc1cccc(C(=O)N[CH]O)c1 + [H],3.971
O-H,CC(=O)Nc1cccc(C(=O)NC[O])c1 + [H],4.682
C-H,CC(=O)Nc1[c]c(C(=O)NCO)ccc1 + [H],4.793